# Calculated enthalpies of homolysis (isolated molecules, 298.15 K, some bonds left out, ±0.5 kcal/mol)

## FC(F)(F)CC(Cl)CCBr

bond: radicals formed, enthalpy of homolysis (kcal/mol)
- C-F: [F] + F[C](F)CC(Cl)CCBr, 126.7
- C-C: F[C](F)F + [CH2]C(Cl)CCBr, 98.2
- C-C: [CH2]C(F)(F)F + Cl[CH]CCBr, 89.3
- C-Cl: FC(F)(F)C[CH]CCBr + [Cl], 83.5
- C-C: FC(F)(F)C[CH]Cl + [CH2]CBr, 85.7
- C-C: [CH2]C(Cl)CC(F)(F)F + [CH2]Br, 89.6
- C-Br: [CH2]CC(Cl)CC(F)(F)F + [Br], 71.2
- C-H: FC(F)(F)[CH]C(Cl)CCBr + [H], 101.8
- C-H: FC(F)(F)C[C](Cl)CCBr + [H], 96.2
- C-H: FC(F)(F)CC(Cl)[CH]CBr + [H], 97.3
- C-H: FC(F)(F)CC(Cl)C[CH]Br + [H], 99.3

## CN(CS)C(=O)CC=O

- C-N: [CH3] + O=CCC(=O)[N]CS, 90.6
- C-N: C[N]C(=O)CC=O + [CH2]S, 85.8
- C-S: [CH2]N(C)C(=O)CC=O + [SH], 68.5
- C-N: C[N]CS + O=[C]CC=O, 92.9
- C-C: CN([C]=O)CS + [CH2]C=O, 78.5
- C-C: [CH2]C(=O)N(C)CS + [CH]=O, 79.0
- C-H: [CH2]N(CS)C(=O)CC=O + [H], 93.9
- S-H: CN(C[S])C(=O)CC=O + [H], 88.4
- C-H: CN(CS)C(=O)[CH]C=O + [H], 91.2
- C-H: CN(CS)C(=O)C[C]=O + [H], 90.0

## [N-]=[N+]=NC=CCN

- C-N: [N]=[N+]=[N-] + [CH]=CCN, 86.2
- C-C: [CH]=CN=[N+]=[N-] + [CH2]N, 95.1
- C-N: [CH2]C=CN=[N+]=[N-] + [NH2], 67.7
- C-H: [N-]=[N+]=N[C]=CCN + [H], 108.0
- C-H: [N-]=[N+]=NC=[C]CN + [H], 110.8
- C-H: [N-]=[N+]=NC=C[CH]N + [H], 75.4
- N-H: [N-]=[N+]=NC=CC[NH] + [H], 99.9

## CN=C(CCc1ccccc1)NC(C)=O

- C-N: [CH3] + CC(=O)NC(=[N])CCc1ccccc1, 78.4
- C-C: CN=[C]NC(C)=O + [CH2]Cc1ccccc1, 90.2
- C-C: [CH2]C(=NC)NC(C)=O + [CH2]c1ccccc1, 69.5
- C-C: [CH2]CC(=NC)NC(C)=O + [c]1ccccc1, 104.5
- C-N: CN=[C]CCc1ccccc1 + CC([NH])=O, 99.0
- C-N: CN=C([NH])CCc1ccccc1 + C[C]=O, 87.9
- C-C: CN=C(CCc1ccccc1)N[C]=O + [CH3], 87.2
- C-H: [CH2]N=C(CCc1ccccc1)NC(C)=O + [H], 87.1
- C-H: CN=C([CH]Cc1ccccc1)NC(C)=O + [H], 92.6
- C-H: CN=C(C[CH]c1ccccc1)NC(C)=O + [H], 89.6
- C-H: CN=C(CCc1[c]cccc1)NC(C)=O + [H], 112.7
- C-H: CN=C(CCc1c[c]ccc1)NC(C)=O + [H], 112.5
- C-H: CN=C(CCc1cc[c]cc1)NC(C)=O + [H], 112.9
- N-H: CN=C(CCc1ccccc1)[N]C(C)=O + [H], 100.2
- C-H: [CH2]C(=O)NC(CCc1ccccc1)=NC + [H], 98.1

## CC(=O)CC=NOC(=O)Cc1cccs1

- C-C: [CH3] + O=[C]CC=NOC(=O)Cc1cccs1, 86.6
- C-C: C[C]=O + [CH2]C=NOC(=O)Cc1cccs1, 70.9
- C-C: [CH2]C(C)=O + [CH]=NOC(=O)Cc1cccs1, 92.0
- N-O: CC(=O)CC=[N] + [O]C(=O)Cc1cccs1, 51.8
- C-O: CC(=O)CC=N[O] + O=[C]Cc1cccs1, 73.4
- C-C: CC(=O)CC=NO[C]=O + [CH2]c1cccs1, 75.9
- C-C: [CH2]C(=O)ON=CCC(C)=O + [c]1cccs1, 103.5
- C-H: [CH2]C(=O)CC=NOC(=O)Cc1cccs1 + [H], 96.1
- C-H: CC(=O)[CH]C=NOC(=O)Cc1cccs1 + [H], 84.2
- C-H: CC(=O)CC=NOC(=O)[CH]c1cccs1 + [H], 81.8
- C-H: CC(=O)CC=NOC(=O)Cc1[c]ccs1 + [H], 115.9
- C-H: CC(=O)CC=NOC(=O)Cc1c[c]cs1 + [H], 115.4
- C-H: CC(=O)CC=NOC(=O)Cc1cc[c]s1 + [H], 117.5

## NC(=S)CCc1ccccc1

- C-N: [NH2] + S=[C]CCc1ccccc1, 98.8
- C-C: N[C]=S + [CH2]Cc1ccccc1, 86.9
- C-C: [CH2]C(N)=S + [CH2]c1ccccc1, 69.5
- C-C: [CH2]CC(N)=S + [c]1ccccc1, 104.4
- N-H: [NH]C(=S)CCc1ccccc1 + [H], 96.8
- C-H: NC(=S)[CH]Cc1ccccc1 + [H], 91.1
- C-H: NC(=S)C[CH]c1ccccc1 + [H], 88.6
- C-H: NC(=S)CCc1[c]cccc1 + [H], 112.3
- C-H: NC(=S)CCc1c[c]ccc1 + [H], 112.5
- C-H: NC(=S)CCc1cc[c]cc1 + [H], 112.9

## COCC(F)(F)F

- C-O: [CH3] + [O]CC(F)(F)F, 84.5
- C-O: C[O] + [CH2]C(F)(F)F, 85.0
- C-C: [CH2]OC + F[C](F)F, 94.3
- C-F: COC[C](F)F + [F], 127.1
- C-H: [CH2]OCC(F)(F)F + [H], 97.4
- C-H: CO[CH]C(F)(F)F + [H], 95.9

## C#CCC(CC=O)CCCl

- C-C: [C]#C + [CH2]C(CC=O)CCCl, 125.9
- C-C: C#C[CH2] + O=CC[CH]CCCl, 77.3
- C-C: C#CC[CH]CCCl + [CH2]C=O, 81.8
- C-C: C#CCC([CH2])CCCl + [CH]=O, 83.2
- C-C: C#CC[CH]CC=O + [CH2]CCl, 88.2
- C-C: C#CCC([CH2])CC=O + [CH2]Cl, 87.9
- C-Cl: C#CCC(C[CH2])CC=O + [Cl], 83.5
- C-H: [C]#CCC(CC=O)CCCl + [H], 133.2
- C-H: C#C[CH]C(CC=O)CCCl + [H], 89.3
- C-H: C#CC[C](CC=O)CCCl + [H], 97.8
- C-H: C#CCC([CH]C=O)CCCl + [H], 90.5
- C-H: C#CCC(C[C]=O)CCCl + [H], 88.0
- C-H: C#CCC([CH]CCl)CC=O + [H], 97.2
- C-H: C#CCC(C[CH]Cl)CC=O + [H], 96.7